Bond strengths of O=C(NCC(F)(F)F)c1cccc(O)c1, computed (isolated molecules, 298.15 K, ±3 kJ/mol):

bond: radicals formed | bond dissociation enthalpy (kJ/mol)
O-H: [O]c1cccc(C(=O)NCC(F)(F)F)c1 + hydrogen atom, [H] | 372
C-C: [CH2]NC(=O)c1cccc(O)c1 + F[C](F)F | 386
C-H: O=C(N[CH]C(F)(F)F)c1cccc(O)c1 + hydrogen atom, [H] | 397
C-N: [NH]C(=O)c1cccc(O)c1 + [CH2]C(F)(F)F | 400
C-N: O=[C]c1cccc(O)c1 + [NH]CC(F)(F)F | 406
C-C: O=[C]NCC(F)(F)F + Oc1c[c]ccc1 | 430
N-H: O=C([N]CC(F)(F)F)c1cccc(O)c1 + hydrogen atom, [H] | 449
C-H: O=C(NCC(F)(F)F)c1[c]ccc(O)c1 + hydrogen atom, [H] | 468
C-O: O=C(NCC(F)(F)F)c1c[c]ccc1 + hydroxyl radical, [OH] | 470
C-H: O=C(NCC(F)(F)F)c1[c]c(O)ccc1 + hydrogen atom, [H] | 472
C-H: O=C(NCC(F)(F)F)c1c[c]cc(O)c1 + hydrogen atom, [H] | 473
C-H: O=C(NCC(F)(F)F)c1cc[c]c(O)c1 + hydrogen atom, [H] | 478
C-F: O=C(NC[C](F)F)c1cccc(O)c1 + fluorine atom, [F] | 535